## Calculated acidities of NCC=NCC=O (isolated molecules, 298.15 K, from a machine-learned potential, ±0.4 kcal/mol)

ion formed: atom | deprotonation enthalpy (kcal/mol)
- NCC=N[CH-]C=O: C | 347.8
- [NH-]CC=NCC=O: N | 383.1